Interaction energies, computed (isolated molecules, molecules kept rigid in the shapes that they have in contact, zero with the same shapes far apart, ±0.4 kJ/mol)

**CC#CC[SiH3] and NC=O, Si···O**

distance (Å)	interaction energy (kJ/mol)
2.84	-17.8
3.04	-26.9
3.24	-29.2
3.44	-27.8
3.64	-24.8
3.94	-19.4
4.24	-14.6
4.74	-8.8
5.24	-5.3
6.24	-2.1
7.24	-0.9
9.24	-0.2

**O=C(O)C=S and O=c1cccc[nH]1, H···O**

distance (Å)	interaction energy (kJ/mol)
1.16	-19.0
1.36	-86.0
1.56	-99.5
1.76	-92.7
1.96	-79.5
2.26	-59.3
2.56	-43.2
3.06	-25.7
3.56	-16.1
4.56	-7.4
5.56	-3.8
7.56	-1.6

**F[C@@H](Cl)CS and CNC(C)=O, S···O**

distance (Å)	interaction energy (kJ/mol)
3.09	-18.8
3.29	-26.3
3.49	-28.1
3.69	-27.0
3.89	-24.4
4.19	-19.8
4.49	-15.5
4.99	-9.9
5.49	-6.3
6.49	-2.7
7.49	-1.3
9.49	-0.4

**[SH-] and C=O, S···C**

distance (Å)	interaction energy (kJ/mol)
2.72	-37.1
2.92	-45.8
3.12	-48.0
3.32	-46.8
3.52	-43.8
3.82	-38.5
4.12	-33.1
4.62	-25.7
5.12	-20.0
6.12	-12.6
7.12	-8.7
9.12	-5.1

**CCl and C=CC=O, Cl···C**

distance (Å)	interaction energy (kJ/mol)
2.95	-6.2
3.15	-13.2
3.35	-14.8
3.55	-14.0
3.75	-12.3
4.05	-9.5
4.35	-7.2
4.85	-4.7
5.35	-3.1
6.35	-1.6
7.35	-1.0
9.35	-0.4

**C#C[C@@H](O)S and ClC(Cl)Cl, S···Cl**

distance (Å)	interaction energy (kJ/mol)
3.37	-7.5
3.57	-19.0
3.77	-21.5
3.97	-20.2
4.17	-17.4
4.47	-13.1
4.77	-9.6
5.27	-5.7
5.77	-3.4
6.77	-1.5
7.77	-0.8
9.77	-0.3